Computed geometry and vibrations (isolated molecules, Å, at the energy minimum)

**CC(=O)C[P@H]CC(F)(F)F, C5H8F3OP**

Frequencies (harmonic, cm-1): 36, 40, 69, 121, 146, 169, 191, 254, 346, 359, 370, 464, 529, 539, 566, 640, 707, 719, 754, 802, 823, 864, 914, 961, 992, 1003, 1102, 1157, 1172, 1186, 1269, 1302, 1311, 1336, 1398, 1441, 1460, 1473, 1486, 1765, 2413, 3041, 3046, 3079, 3103, 3117, 3140, 3166
Zero-point energy: 337.0 kJ/mol
Entropy at 298.15 K (vibrations below 60 cm^-1 counted as 60): 440.6 J/(mol K)
Rotational constants (GHz): 1.644, 0.799, 0.675

18
C5H8F3OP
C -0.637 1.954 -0.672
H -1.925 0.896 0.616
H 1.193 1.665 1.685
C -0.030 -1.557 0.171
C 0.968 -0.523 0.645
H 0.615 -1.947 -1.813
C 0.441 -2.508 -0.893
C -1.054 1.542 0.711
H -0.309 -3.272 -1.068
F -1.570 2.720 -1.252
H 1.755 -1.039 1.201
H 1.388 -2.964 -0.607
P 0.179 0.690 1.800
H -1.361 2.446 1.236
F -0.452 0.897 -1.483
F 0.504 2.655 -0.684
O -1.154 -1.596 0.623
H 1.449 -0.059 -0.216

**CC(=O)C[P@H]CCO, C5H11O2P**

Frequencies (harmonic, cm-1): 49, 83, 112, 148, 163, 203, 224, 270, 386, 440, 517, 558, 649, 674, 696, 769, 782, 825, 868, 920, 957, 987, 1035, 1047, 1104, 1146, 1187, 1195, 1237, 1281, 1321, 1398, 1409, 1441, 1458, 1467, 1473, 1486, 1512, 1752, 2408, 3011, 3030, 3041, 3067, 3082, 3097, 3111, 3138, 3167, 3663
Zero-point energy: 413.0 kJ/mol
Entropy at 298.15 K (vibrations below 60 cm^-1 counted as 60): 409.4 J/(mol K)
Rotational constants (GHz): 2.331, 1.266, 0.912

19
C5H11O2P
H -1.098 -1.020 -2.176
H 1.065 1.490 0.686
O 1.430 1.917 -0.102
H 0.334 1.134 -2.315
H -0.850 -1.503 3.148
P -0.150 -0.969 -1.131
H -2.238 -0.333 -0.058
C 0.928 0.325 -1.889
H 1.440 -0.185 -2.710
H -1.347 -2.245 1.602
C 1.971 0.928 -0.950
C -1.216 0.026 0.047
H -1.162 1.086 -0.197
H 2.468 0.140 -0.375
O 0.188 0.437 1.926
C -1.366 -1.338 2.208
C -0.721 -0.216 1.447
H 2.733 1.422 -1.553
H -2.412 -1.094 2.394

**CC(=O)C[P@H]CN, C4H10NOP**

Frequencies (harmonic, cm-1): 49, 109, 136, 144, 161, 230, 317, 376, 395, 514, 559, 649, 696, 713, 781, 859, 883, 894, 980, 994, 1049, 1086, 1130, 1152, 1195, 1278, 1316, 1373, 1397, 1465, 1474, 1479, 1487, 1666, 1754, 2413, 3001, 3042, 3066, 3079, 3112, 3139, 3165, 3489, 3575
Zero-point energy: 369.8 kJ/mol
Entropy at 298.15 K (vibrations below 60 cm^-1 counted as 60): 390.0 J/(mol K)
Rotational constants (GHz): 3.109, 1.589, 1.227

17
C4H10NOP
C -1.892 -0.399 -0.247
H 1.076 1.631 0.978
N -1.777 0.269 -1.538
H 2.687 -1.706 0.633
O 1.153 -0.782 -1.149
P -1.047 0.480 1.144
C 0.525 0.999 0.282
H 1.784 -0.844 1.912
H -2.942 -0.447 0.045
C 1.319 -0.227 -0.080
H -1.517 -1.428 -0.245
H -1.694 1.723 0.976
C 2.284 -0.749 0.948
H 3.096 -0.031 1.074
H -2.466 -0.102 -2.178
H -0.868 0.057 -1.934
H 0.279 1.555 -0.620

**CC(=O)C[P@H]COc1ccccc1, C10H13O2P**

Frequencies (harmonic, cm-1): 23, 35, 38, 68, 112, 145, 158, 169, 229, 240, 311, 385, 419, 428, 513, 514, 555, 578, 622, 694, 700, 709, 764, 780, 784, 821, 832, 860, 898, 906, 965, 978, 996, 999, 1014, 1044, 1048, 1077, 1105, 1138, 1171, 1193, 1194, 1260, 1268, 1275, 1327, 1352, 1361, 1396, 1460, 1474, 1477, 1487, 1492, 1533, 1638, 1652, 1763, 2419, 3014, 3041, 3068, 3070, 3111, 3142, 3165, 3184, 3191, 3205, 3212, 3223
Zero-point energy: 547.1 kJ/mol
Entropy at 298.15 K (vibrations below 60 cm^-1 counted as 60): 487.7 J/(mol K)
Rotational constants (GHz): 1.568, 0.313, 0.298

26
C10H13O2P
H 0.573 1.172 1.900
C -0.568 3.440 -2.938
H -2.445 2.360 -1.414
H 0.996 1.000 0.181
C 1.421 -3.802 1.576
H -0.509 -4.675 1.208
C 2.139 -2.619 1.642
H -2.044 1.977 1.218
H -1.445 3.406 -3.586
C 0.169 1.003 0.897
C -1.524 1.824 -1.187
O 0.486 1.380 -2.363
C 0.063 -3.759 1.265
P -0.929 2.416 0.473
H 2.102 -0.484 1.453
H -1.703 0.752 -1.152
C 0.165 -1.362 1.093
H 3.193 -2.636 1.880
C -0.565 -2.549 1.025
C -0.448 2.136 -2.197
O -0.544 -0.220 0.845
H -0.718 4.257 -2.231
H 0.322 3.616 -3.533
H 1.909 -4.748 1.763
H -1.617 -2.498 0.783
C 1.521 -1.391 1.401

**CC(=O)C[P@H]CP(C)C, C6H14OP2**

Frequencies (harmonic, cm-1): 36, 47, 68, 117, 138, 155, 168, 206, 239, 241, 264, 290, 317, 382, 506, 556, 611, 667, 692, 720, 728, 756, 779, 824, 842, 858, 910, 923, 942, 969, 1010, 1043, 1105, 1153, 1174, 1211, 1274, 1315, 1330, 1395, 1418, 1453, 1468, 1470, 1474, 1478, 1487, 1490, 1750, 2382, 3024, 3026, 3028, 3043, 3066, 3091, 3114, 3115, 3117, 3119, 3125, 3140, 3165
Zero-point energy: 496.5 kJ/mol
Entropy at 298.15 K (vibrations below 60 cm^-1 counted as 60): 468.2 J/(mol K)
Rotational constants (GHz): 1.841, 0.672, 0.598

23
C6H14OP2
H -1.225 -0.396 -2.045
H 2.202 2.456 -1.427
H 0.527 2.892 0.643
P -0.935 1.564 -0.726
H 3.112 2.712 0.054
C 1.691 1.136 0.192
H -1.779 -1.785 2.342
H 0.031 1.418 1.497
H -1.565 -0.056 2.121
C -1.339 -1.031 1.689
H -0.257 -1.170 1.650
C -1.549 -2.883 -0.377
P -2.119 -1.185 0.032
H 0.102 -0.677 -0.906
H -1.781 -3.105 -1.419
O 1.908 -0.018 0.505
H 3.483 1.303 -0.962
C 0.401 1.813 0.554
H -0.136 1.925 -1.838
C 2.688 1.945 -0.597
C -0.902 -0.259 -1.010
H -0.476 -2.998 -0.218
H -2.082 -3.601 0.246

**CC(=O)C[P@H]Cc1ccncc1, C9H12NOP**

Frequencies (harmonic, cm-1): 35, 50, 68, 91, 103, 146, 174, 213, 288, 335, 386, 394, 487, 512, 554, 567, 666, 678, 694, 726, 766, 777, 830, 834, 863, 895, 902, 947, 982, 986, 1006, 1009, 1049, 1093, 1104, 1136, 1165, 1198, 1230, 1242, 1265, 1274, 1278, 1372, 1396, 1447, 1459, 1461, 1475, 1486, 1531, 1607, 1646, 1759, 2402, 3041, 3053, 3060, 3109, 3112, 3129, 3165, 3167, 3173, 3185, 3198
Zero-point energy: 505.0 kJ/mol
Entropy at 298.15 K (vibrations below 60 cm^-1 counted as 60): 463.9 J/(mol K)
Rotational constants (GHz): 1.606, 0.483, 0.413

24
C9H12NOP
C 1.280 -0.837 0.549
C 1.482 0.523 -0.038
N 1.836 3.075 -1.182
C -3.104 -1.972 1.193
C 1.003 2.871 -0.159
H 0.908 -0.767 1.571
O -1.725 -0.144 1.854
C -1.423 -0.852 -0.390
H 0.096 1.533 1.262
H -3.980 -1.751 0.581
C -2.066 -0.907 0.973
H 2.223 -1.386 0.580
H 3.172 2.178 -2.461
C 2.353 0.728 -1.107
H 0.525 -1.611 -1.671
H -2.718 -2.939 0.869
H -1.165 0.176 -0.638
C 2.495 2.004 -1.635
P 0.092 -1.933 -0.365
H 2.921 -0.094 -1.523
H 0.476 3.744 0.204
C 0.793 1.635 0.441
H -2.087 -1.265 -1.150
H -3.387 -2.009 2.240